Distorted molecules, computed positions (Å) and forces (kcal/mol/Å, ±0.2). Atoms in the order of the SMILES, hydrogens last

C=C(C)C/C(=N\O)C(C)=O

Energy above the relaxed shape: 4.2 kcal/mol

21
positions, forces
C 2.138 -1.000 -1.033 -0.2 0.0 0.1
C 1.342 -0.951 0.036 0.5 -0.6 -0.4
C 0.716 -2.175 0.633 -0.6 0.3 0.3
C 1.010 0.369 0.694 -0.2 0.6 -0.1
C -0.391 0.787 0.363 -0.9 0.0 0.2
N -1.441 0.589 1.072 2.3 -0.4 -0.3
O -1.156 -0.075 2.262 105.6 6.4 -52.8
C -0.634 1.514 -0.927 -0.2 0.1 -0.2
C -2.051 1.774 -1.353 0.0 0.4 -0.5
O 0.318 1.870 -1.589 0.1 0.1 0.0
H 2.372 -1.943 -1.510 -0.1 0.0 0.0
H 2.560 -0.101 -1.459 0.2 0.2 0.0
H 1.019 -2.291 1.675 -0.1 0.0 0.0
H -0.373 -2.096 0.633 0.6 -0.2 -0.1
H 1.002 -3.068 0.082 0.0 0.0 0.0
H 1.111 0.290 1.775 0.0 -0.1 -0.1
H 1.680 1.139 0.319 -0.1 -0.1 0.1
H -1.949 -0.118 2.649 -107.0 -6.2 53.2
H -2.037 2.348 -2.273 0.0 -0.3 0.2
H -2.591 2.309 -0.575 0.0 0.1 0.3
H -2.571 0.829 -1.507 0.0 -0.2 0.0

NC(=O)N[C@@H](CO)C(=O)O

Energy above the relaxed shape: 95.1 kcal/mol

18
positions, forces
N 1.564 -1.244 -2.311 75.0 -93.3 77.3
C 1.018 -0.293 -1.542 -45.1 19.0 27.5
O 0.700 0.761 -2.110 -3.0 -0.9 38.2
N 0.703 -0.650 -0.157 7.3 418.0 -195.5
C 0.026 0.382 0.643 -26.6 -62.6 -6.6
C -1.430 0.841 0.234 -39.1 -151.4 54.8
O -1.573 1.782 -0.616 72.0 95.7 -140.7
C -0.092 -0.357 1.914 -25.8 -37.3 90.3
O 0.101 -1.505 2.266 33.0 -22.1 -60.8
O -0.616 0.337 2.903 -2.7 56.1 67.6
H 2.207 -1.962 -1.586 -49.6 58.9 -81.0
H 1.998 -0.887 -3.162 0.1 -7.5 12.5
H 0.724 -1.442 0.055 3.4 -353.6 104.7
H 0.593 1.241 0.799 30.9 31.8 2.1
H -1.888 -0.254 -0.228 19.5 52.9 30.7
H -2.088 1.120 1.130 29.8 -17.4 -19.5
H -0.780 1.735 -1.374 -63.8 -4.3 59.9
H -0.414 -0.129 3.798 -15.4 18.1 -61.6

COC(=O)C[C@@H](C)OC(=O)C[N+](=O)[O-]

Energy above the relaxed shape: 83.6 kcal/mol

25
positions, forces
C -1.319 -4.027 0.087 173.9 115.9 -53.3
O -1.863 -2.639 -0.065 54.0 29.3 -33.3
C -0.917 -1.647 -0.558 21.2 -56.0 28.6
O 0.286 -1.894 -0.794 -94.8 16.6 15.2
C -1.655 -0.274 -0.720 12.0 -126.1 -77.6
C -0.661 0.687 -0.992 59.6 142.3 30.1
C -1.244 2.061 -1.243 -9.1 67.2 -1.6
O 0.147 0.896 0.218 -81.1 -47.1 79.1
C 1.323 1.395 0.329 0.9 -5.7 -31.8
O 1.859 1.832 -0.646 42.5 20.3 0.8
C 1.783 1.162 1.762 145.8 -40.5 -81.6
N 3.256 1.968 1.829 -109.3 20.8 -20.0
O 3.079 3.183 1.866 18.6 -7.8 12.6
O 4.231 1.358 1.558 36.4 -18.9 3.9
H -0.414 -3.869 0.824 -47.3 -20.5 -21.2
H -2.119 -4.487 0.410 -81.1 -71.2 32.6
H -0.712 -4.320 -0.902 -48.2 5.2 45.6
H -2.181 -0.545 -1.726 6.2 22.6 40.5
H -2.314 -0.068 0.062 -22.4 7.2 23.7
H 0.183 0.662 -1.601 12.6 -39.2 -58.4
H -1.813 2.088 -2.145 -8.1 -9.5 -24.4
H -2.052 2.354 -0.508 29.3 -6.6 -5.2
H -0.491 2.975 -1.424 -30.6 -54.9 21.3
H 2.183 0.102 1.827 -26.9 26.8 6.0
H 1.140 1.521 2.428 -54.3 29.7 68.6

C=C[C@@H](CCO)OC/C=C\C(F)F

Energy above the relaxed shape: 249.3 kcal/mol

27
positions, forces
C 0.020 2.618 -0.005 19.6 -1.3 131.3
C -0.578 1.581 -0.576 -13.4 60.3 -106.4
C -0.993 0.155 -0.381 -46.9 253.7 331.9
C -2.715 0.167 -0.050 215.8 -185.6 -261.6
C -2.818 -1.228 0.182 -286.7 -34.9 -162.7
O -2.482 -2.411 -0.932 -27.7 84.2 46.1
O -0.385 -0.556 -1.112 97.0 -219.6 -190.1
C 1.067 -0.634 -1.202 24.2 -29.6 46.0
C 1.663 -1.299 0.192 -127.9 -96.2 -82.5
C 2.418 -0.890 1.145 15.2 121.2 -63.6
C 2.914 0.567 1.044 82.8 -50.0 40.2
F 2.770 1.120 2.228 -63.8 36.3 36.9
F 4.338 0.565 1.140 -1.3 -18.5 -48.3
H 0.180 3.786 -0.172 -9.9 -72.8 -8.3
H 0.263 2.224 1.143 -5.1 40.4 -53.0
H -0.707 1.841 -1.646 -14.6 -6.4 -2.6
H -0.508 0.141 0.887 -27.1 -19.4 -52.7
H -3.043 0.778 0.535 -77.9 166.0 142.7
H -2.703 0.127 -1.126 -57.7 40.4 -21.2
H -3.993 -1.368 0.451 63.5 -13.8 -9.3
H -2.268 -1.514 0.807 173.0 -102.3 225.4
H -1.669 -1.956 -1.131 21.2 -14.4 -22.0
H 1.326 0.460 -1.258 13.5 -32.0 -17.9
H 1.378 -1.499 -2.010 -24.6 68.5 36.8
H 1.065 -2.414 0.301 45.9 69.7 -6.3
H 2.691 -1.412 1.946 23.8 -44.6 71.4
H 2.663 1.193 0.203 -10.9 0.6 -0.4